Computed enthalpies of homolysis (gas phase, 298.15 K, ±0.02 eV):

NC(=O)C1CCC(O)C1

{"bond": "C-C", "radicals_formed": "N[C]=O + OC1C[CH]CC1", "enthalpy_of_homolysis_ev": 3.800}
{"bond": "C-H", "radicals_formed": "NC(=O)[C]1CCC(O)C1 + hydrogen atom, [H]", "enthalpy_of_homolysis_ev": 4.013}
{"bond": "C-H", "radicals_formed": "NC(=O)C1[CH]CC(O)C1 + hydrogen atom, [H]", "enthalpy_of_homolysis_ev": 4.211}
{"bond": "C-O", "radicals_formed": "NC(=O)C1C[CH]CC1 + hydroxyl radical, [OH]", "enthalpy_of_homolysis_ev": 4.214}
{"bond": "C-H", "radicals_formed": "NC(=O)C1CC[C](O)C1 + hydrogen atom, [H]", "enthalpy_of_homolysis_ev": 4.240}
{"bond": "C-H", "radicals_formed": "NC(=O)C1C[CH]C(O)C1 + hydrogen atom, [H]", "enthalpy_of_homolysis_ev": 4.256}
{"bond": "C-H", "radicals_formed": "NC(=O)C1[CH]C(O)CC1 + hydrogen atom, [H]", "enthalpy_of_homolysis_ev": 4.314}
{"bond": "C-N", "radicals_formed": "amino radical, [NH2] + O=[C]C1CCC(O)C1", "enthalpy_of_homolysis_ev": 4.397}
{"bond": "O-H", "radicals_formed": "NC(=O)C1CCC([O])C1 + hydrogen atom, [H]", "enthalpy_of_homolysis_ev": 4.646}
{"bond": "N-H", "radicals_formed": "[NH]C(=O)C1CCC(O)C1 + hydrogen atom, [H]", "enthalpy_of_homolysis_ev": 4.928}

NC(=O)C1CCC([N+](=O)[O-])C1

{"bond": "C-N", "radicals_formed": "NC(=O)C1C[CH]CC1 + O=[N+][O-]", "enthalpy_of_homolysis_ev": 2.700}
{"bond": "C-C", "radicals_formed": "N[C]=O + O=[N+]([O-])C1C[CH]CC1", "enthalpy_of_homolysis_ev": 3.725}
{"bond": "C-H", "radicals_formed": "NC(=O)[C]1CCC([N+](=O)[O-])C1 + hydrogen atom, [H]", "enthalpy_of_homolysis_ev": 3.984}
{"bond": "C-H", "radicals_formed": "NC(=O)C1CC[C]([N+](=O)[O-])C1 + hydrogen atom, [H]", "enthalpy_of_homolysis_ev": 4.070}
{"bond": "C-H", "radicals_formed": "NC(=O)C1[CH]C([N+](=O)[O-])CC1 + hydrogen atom, [H]", "enthalpy_of_homolysis_ev": 4.202}
{"bond": "C-H", "radicals_formed": "NC(=O)C1[CH]CC([N+](=O)[O-])C1 + hydrogen atom, [H]", "enthalpy_of_homolysis_ev": 4.249}
{"bond": "C-H", "radicals_formed": "NC(=O)C1C[CH]C([N+](=O)[O-])C1 + hydrogen atom, [H]", "enthalpy_of_homolysis_ev": 4.291}
{"bond": "C-N", "radicals_formed": "amino radical, [NH2] + O=[C]C1CCC([N+](=O)[O-])C1", "enthalpy_of_homolysis_ev": 4.339}
{"bond": "N-H", "radicals_formed": "[NH]C(=O)C1CCC([N+](=O)[O-])C1 + hydrogen atom, [H]", "enthalpy_of_homolysis_ev": 4.897}